**Computed reaction energies (gas phase, 298.15 K, ±0.03 eV)**

reaction,type,ΔH (eV),ΔG (eV)
SC1OCCCS1 + ClCl → SC1OC(Cl)CCS1 + Cl,chlorination of a saturated carbon,-1.370,-1.350
CC(CC(C)(C)C)c1ccccc1 + O[N+](=O)[O-] → CC(CC(C)(C)C)c1ccc([N+](=O)[O-])cc1 + O,nitration of the aromatic ring with nitric acid,-1.354,-1.285
COC(=O)N1CCC(NC(C)=O)C1 + ClCl → COC(=O)N1CCC(Cl)(NC(C)=O)C1 + Cl,chlorination of a saturated carbon,-1.312,-1.256
C1=CCN(Oc2ccccc2)C=C1 + ClCl → Clc1ccccc1ON1C=CC=CC1 + Cl,chlorination of the aromatic ring,-1.195,-1.167
OCc1nc(C2CC2)co1 + [H][H] → CC(C)c1coc(CO)n1,opening of the three-membered ring with hydrogen,-1.655,-1.310
C#CC(N)C(=O)OCNC(C)=O + O → C#CC(N)C(=O)O + CC(=O)NCO,hydrolysis of the C(=O)-O bond,0.135,0.055
O=C(C=C(O)Br)CS + Br → O=C(CS)CC(O)(Br)Br,addition of hydrogen bromide to the C=C bond,-0.188,0.279
O=C(CCCO)SCc1ccco1 + C → CC(=O)SCc1ccco1 + CCCO,exchange of groups with methane,0.208,0.030
NS(=O)(=O)C1(CO)CC2CCOC2N1 + C → CC1(S(N)(=O)=O)CC2CCOC2N1 + CO,exchange of groups with methane,0.268,0.177
O=C(O)c1cc(Br)n[nH]1 → Brc1cc[nH]n1 + O=C=O,loss of carbon dioxide,-0.192,-0.652
CC(C)(C)COC(=O)C(N)C1CC1 + [H][H] → CC(C)C(N)C(=O)OCC(C)(C)C,opening of the three-membered ring with hydrogen,-1.637,-1.288